Reaction thermochemistry, computed (gas phase, 298.15 K, ±0.03 eV)

reaction,type,heat of reaction (eV)
CC(C)(C)CC=CCF + Br (hydrogen bromide) -> CC(C)(C)CC(Br)CCF,addition of hydrogen bromide to the C=C bond,-0.702
CC(C)(C)CC=CCF + O (water) -> CC(C)(C)CCC(O)CF,addition of water to the C=C bond,-0.474
CC(C)(C)CC=CCF + O (water) -> CC(C)(C)CC(O)CCF,addition of water to the C=C bond,-0.435
CC(C)(C)CC=CCF + ClCl (chlorine) -> CC(C)(C)C(Cl)C=CCF + Cl (hydrogen chloride),chlorination of a saturated carbon,-1.297
CC(C)(C)CC=CCN[N+](=O)[O-] + Cl (hydrogen chloride) -> CC(C)(C)CCC(Cl)CN[N+](=O)[O-],addition of hydrogen chloride to the C=C bond,-0.648
CC(C)(C)CC=CCN[N+](=O)[O-] + Cl (hydrogen chloride) -> CC(C)(C)CC(Cl)CCN[N+](=O)[O-],addition of hydrogen chloride to the C=C bond,-0.632
CC(C)(C)CC=CCN[N+](=O)[O-] + Br (hydrogen bromide) -> CC(C)(C)CC(Br)CCN[N+](=O)[O-],addition of hydrogen bromide to the C=C bond,-0.708
CC(C)(C)CC=CCN[N+](=O)[O-] + O (water) -> CC(C)(C)CC(O)CCN[N+](=O)[O-],addition of water to the C=C bond,-0.433
CC(C)(C)CC=CCP(=O)(O)O + ClCl (chlorine) -> CC(C)(CCl)CC=CCP(=O)(O)O + Cl (hydrogen chloride),chlorination of a saturated carbon,-1.240
CC(C)(C)CC=CCP(=O)(O)O + C (methane) -> CC=CCC(C)(C)C + CP(=O)(O)O (methylphosphonic acid),exchange of groups with methane,0.070
CC(C)(C)CC=CCP(=O)(O)O + Cl (hydrogen chloride) -> CC(C)(C)CC(Cl)CCP(=O)(O)O,addition of hydrogen chloride to the C=C bond,-0.596
CC(C)(C)CC=CCP(=O)(O)O + ClCl (chlorine) -> CC(C)(C)C(Cl)C=CCP(=O)(O)O + Cl (hydrogen chloride),chlorination of a saturated carbon,-1.307
CC(C)CC=CCC(=O)N=[N+]=[N-] + [H][H] (hydrogen) -> CC(C)CCCCC(=O)N=[N+]=[N-],hydrogenation of the C=C bond,-1.224
CC(C)CC=CCC(=O)N=[N+]=[N-] -> CC(C)CC=CCN=C=O + N#N (nitrogen),rearrangement of the acyl azide to the isocyanate,-2.340
CC(C)CC=CCC(=O)N=[N+]=[N-] + [H][H] (hydrogen) -> CC(C)CC=CCC(N)=O + N#N (nitrogen),reduction of the azide with hydrogen,-3.620
CC(C)CC=CCC(=O)N=[N+]=[N-] + ClCl (chlorine) -> CC(CCl)CC=CCC(=O)N=[N+]=[N-] + Cl (hydrogen chloride),chlorination of a saturated carbon,-1.256